Computed conformers (gas phase, atoms numbered as in the SMILES, hydrogens last, ±0.1 kcal/mol)

**N#C[C@H]1CCC[C@@H]2CC[C@H]2C1**

| conformer | shape | relative energy (kcal/mol) |
| --- | --- | --- |
| 1 | differs in other angles | 0.00 |
| 2 | differs in other angles | 0.16 |
| 3 | differs in other angles | 6.13 |

**N#C[C@H]1CCC[C@@H]2CC[C@@H]2C1**

| conformer | shape | relative energy (kcal/mol) |
| --- | --- | --- |
| 1 | differs in other angles | 0.00 |
| 2 | differs in other angles | 2.65 |
| 3 | differs in other angles | 3.21 |

**N#C[C@H]1CCC[C@H]2CC[C@H]3C[C@@H](N)CC[C@]23S1**

| conformer | shape | relative energy (kcal/mol) |
| --- | --- | --- |
| 1 | C11-C12-N13-H34 -180°; C9 on C10 equatorial; N13 on C12 equatorial; S17 on C16 axial; C7 on C16 equatorial | 0.00 |
| 2 | C11-C12-N13-H34 -179°; C9 on C10 equatorial; N13 on C12 equatorial; S17 on C16 axial; C7 on C16 equatorial | 0.15 |
| 3 | C11-C12-N13-H34 -60°; C9 on C10 equatorial; N13 on C12 equatorial; S17 on C16 axial; C7 on C16 equatorial | 0.52 |
| 4 | C11-C12-N13-H34 -58°; C9 on C10 equatorial; N13 on C12 equatorial; S17 on C16 axial; C7 on C16 equatorial | 0.60 |
| 5 | C11-C12-N13-H34 -177°; C9 on C10 equatorial; N13 on C12 equatorial; S17 on C16 axial; C7 on C16 equatorial | 6.27 |

**N#C[C@H]1CCC[C@@H]2CC[C@H]3C[C@H](N)CC[C@]23S1**

| conformer | shape | relative energy (kcal/mol) |
| --- | --- | --- |
| 1 | C11-C12-N13-H34 62°; C9 on C10 equatorial; N13 on C12 axial; S17 on C16 axial; C7 on C16 equatorial | 0.00 |
| 2 | C11-C12-N13-H34 54°; C9 on C10 equatorial; N13 on C12 axial; S17 on C16 axial; C7 on C16 equatorial | 1.78 |
| 3 | C11-C12-N13-H34 172° | 3.49 |
| 4 | C11-C12-N13-H34 55° | 3.96 |

**N#C[C@H]1CCC[C@@H]2CC[C@H]3C[C@@H](N)CC[C@]23S1**

| conformer | shape | relative energy (kcal/mol) |
| --- | --- | --- |
| 1 | C11-C12-N13-H34 -56°; C9 on C10 equatorial; N13 on C12 equatorial; S17 on C16 axial; C7 on C16 equatorial | 0.00 |
| 2 | C11-C12-N13-H34 -178°; C9 on C10 equatorial; N13 on C12 equatorial; S17 on C16 axial; C7 on C16 equatorial | 0.08 |
| 3 | C11-C12-N13-H34 -61°; C9 on C10 equatorial; N13 on C12 equatorial; S17 on C16 axial; C7 on C16 equatorial | 0.12 |
| 4 | C11-C12-N13-H34 -66° | 5.33 |

**N#C[C@H]1CCC[C@H]2CCC[C@H]21**

| conformer | shape | relative energy (kcal/mol) |
| --- | --- | --- |
| 1 | C2 on C3 equatorial; C8 on C7 equatorial; C10 on C11 axial | 0.00 |
| 2 | C2 on C3 axial; C8 on C7 axial; C10 on C11 equatorial | 0.95 |
| 3 | differs in other angles | 3.39 |